**Tautomers (computed, gas phase, 298.15 K, from a machine-learned potential, ±0.5 kcal/mol)**

| tautomer A | tautomer B | ΔH (A to B) (kcal/mol) | ΔG (A to B) (kcal/mol) |
| --- | --- | --- | --- |
| NCOC(O)=C(N)Cc1ccccc1 | NCOC(=O)C(N)Cc1ccccc1 | -23.6 | -23.1 |
| NCOC(O)C(N)=Cc1ccccc1 | NCOC(=O)C(N)Cc1ccccc1 | -19.0 | -19.3 |
| N=C(Cc1ccccc1)C(O)OCN | NCOC(=O)C(N)Cc1ccccc1 | -17.6 | -17.4 |
| N=C(F)C(O)OCN | NCOC(=O)C(N)F | -18.9 | -18.9 |
| NCOC(O)=C(N)F | NCOC(=O)C(N)F | -28.4 | -28.7 |
| N=C(O)C(O)OCN | NCOC(=O)C(N)O | -9.7 | -11.2 |
| NCOC(O)C(N)=O | NCOC(=O)C(N)O | 2.2 | 2.0 |
| NCOC(O)=C(N)O | NCOC(=O)C(N)O | -25.5 | -26.1 |
| NCOC(=O)C(N)=[N+]([O-])O | NCOC(=O)C(N)[N+](=O)[O-] | -10.5 | -10.8 |
| NCOC(O)=C(N)[N+](=O)[O-] | NCOC(=O)C(N)[N+](=O)[O-] | -13.8 | -14.2 |
| N=C(C(O)OCN)[N+](=O)[O-] | NCOC(=O)C(N)[N+](=O)[O-] | -25.3 | -25.9 |
| C#Cc1c[nH]c(=O)[nH]c1=N | C#Cc1c[nH]c(=O)nc1N | -2.1 | -2.5 |
| C#Cc1c[nH]c(O)nc1=N | C#Cc1c[nH]c(=O)nc1N | -19.3 | -19.5 |
| C#Cc1cnc(=O)[nH]c1N | C#Cc1c[nH]c(=O)nc1N | -6.5 | -6.7 |
| C#Cc1cnc(O)[nH]c1=N | C#Cc1c[nH]c(=O)nc1N | -12.5 | -13.2 |
| C=C(C)c1c[nH]c(O)nc1=N | C=C(C)c1c[nH]c(=O)nc1N | -15.1 | -15.2 |
| C=C(C)c1cnc(O)nc1N | C=C(C)c1c[nH]c(=O)nc1N | 0.9 | 0.6 |
| CC(C)=C1C=NC(=O)NC1=N | C=C(C)c1c[nH]c(=O)nc1N | -12.4 | -12.0 |
| C=C(C)c1c[nH]c(=O)[nH]c1=N | C=C(C)c1c[nH]c(=O)nc1N | -0.9 | -0.8 |